Computed bonds broken and formed (gas phase, 298.15 K, bond dissociation enthalpies in kJ/mol, ±2 kJ/mol)

CC(=O)CC(=O)N(C)CF + hydrogen chloride, Cl -> CC(=O)CC(=O)N(C)CCl + hydrogen fluoride, F: ΔH -12 kJ/mol
  broken: C-F in CC(=O)CC(=O)N(C)CF 458, Cl-H in hydrogen chloride, Cl 431
  formed: C-Cl in CC(=O)CC(=O)N(C)CCl 331, F-H in hydrogen fluoride, F 570

CC(=O)CC(=O)N(C)CNC(C)=O + chlorine, ClCl -> CC(=O)NCN(C)C(=O)C(Cl)C(C)=O + hydrogen chloride, Cl: ΔH -100 kJ/mol
  broken: C-H in CC(=O)CC(=O)N(C)CNC(C)=O 397, Cl-Cl in chlorine, ClCl 242
  formed: C-Cl in CC(=O)NCN(C)C(=O)C(Cl)C(C)=O 308, H-Cl in hydrogen chloride, Cl 431